Calculated proton affinities (isolated molecules, 298.15 K, ±2 kJ/mol)

**O=C(O)c1cccc(CC2CCC2)c1**

ion formed: atom; proton affinity (kJ/mol)
OC(=[OH+])c1cccc(CC2CCC2)c1: O; 838.2

**C#Cc1cnc(C(=O)O)cn1**

C#Cc1c[nH+]c(C(=O)O)cn1: N; 869.8
C#Cc1cnc(C(=O)O)c[nH+]1: N; 862.0
C#Cc1cnc(C(O)=[OH+])cn1: O; 824.1
C#Cc1cnc(C(=O)[OH2+])cn1: O; 742.1

**CSc1cnnnc1Br**

CSc1cn[nH+]nc1Br: N; 895.0
CSc1cnn[nH+]c1Br: N; 889.5
CSc1c[nH+]nnc1Br: N; 870.6
C[SH+]c1cnnnc1Br: S; 757.8

**CC(=O)c1cc2ccc(CO)cc2o1**

CC(=[OH+])c1cc2ccc(CO)cc2o1: O; 896.6
CC(=O)c1cc2ccc(C[OH2+])cc2o1: O; 795.3

**CCOC(=O)NCCc1ccccc1**

CCOC(=[OH+])NCCc1ccccc1: O; 896.4
CC[OH+]C(=O)NCCc1ccccc1: O; 816.3